Calculated positions (Å) and forces (eV/Å, ±0.009), a distorted molecule. Atoms in the order of the SMILES, hydrogens last

**CC(C)(C)c1ccc(Cl)cc1**

Energy above the relaxed shape: 7.330 eV

atom x y z Fx Fy Fz
C1 -1.417 -0.860 -1.592 8.989 10.693 5.528
C2 -0.365 -0.965 -0.359 -4.983 -4.781 -2.746
C3 0.602 -1.954 -0.826 6.044 6.483 0.906
C4 -1.148 -1.807 0.756 -0.572 5.351 -1.159
C5 0.186 0.270 -0.003 0.899 6.571 0.947
C6 -0.144 1.608 -0.671 4.654 -4.147 7.085
C7 0.495 2.710 0.122 -4.165 1.348 -5.171
C8 1.391 2.799 1.146 -3.457 -9.554 -4.085
Cl9 1.778 4.157 1.727 2.453 5.939 3.289
C10 1.664 1.395 1.564 6.418 9.814 6.329
C11 1.107 0.357 1.171 -3.842 -8.778 -4.282
H12 -2.101 -0.217 -1.309 -4.017 2.731 1.717
H13 -1.749 -1.575 -1.946 -5.600 -13.015 -4.959
H14 -1.059 -0.340 -2.455 1.309 0.420 -0.512
H15 0.249 -2.761 -1.174 -2.617 -6.071 -2.261
H16 1.387 -2.042 -0.104 0.172 -1.092 1.050
H17 1.269 -1.459 -1.563 -0.653 -0.340 -0.560
H18 -2.006 -1.210 1.026 -0.147 1.421 0.724
H19 -0.559 -1.817 1.590 1.355 -1.098 2.201
H20 -1.802 -2.540 0.503 -0.263 -3.561 -1.438
H21 -0.884 1.586 -1.395 -0.998 0.929 -1.303
H22 -0.026 3.594 -0.365 1.365 -0.054 1.222
H23 2.455 1.488 2.487 -1.856 -1.077 -2.132
H24 1.406 -0.677 1.583 -0.488 1.868 -0.392